Reaction energies (computed, isolated molecules, 298.15 K, ±3 kJ/mol):

| reaction | heat of reaction (kJ/mol) |
| --- | --- |
| CC=Cc1cccc(CC)c1 + O ⇌ CCc1cccc(CC(C)O)c1 | -40.1 |
| CC=Cc1cccc(CC)c1 + C=CC=C ⇌ CCc1cccc(C2CC=CCC2C)c1 | -155.7 |
| CC=Cc1cccc(CC)c1 + BrBr ⇌ CCc1cccc(C(Br)C(C)Br)c1 | -111.1 |
| CC=Cc1cccc(CC)c1 + Br ⇌ CCc1cccc(CC(C)Br)c1 | -65.8 |